Electron affinities of radicals, calculated (isolated molecules, 298.15 K, machine-learned potential, ±0.5 kcal/mol)

radical,anion,electron affinity (kcal/mol)
C=COCC(=C)[CH]C(C)=O,C=COCC(=C)[CH-]C(C)=O,49.1
[CH2]C(=O)CC(=C)COC=C,C=COCC(=C)CC([CH2-])=O,49.8
C=COCC(=C)CC[O],C=COCC(=C)CC[O-],52.0